## Reaction enthalpies from bond strengths (computed, isolated molecules, 298.15 K, bond dissociation enthalpies in kcal/mol, ±0.5 kcal/mol)

C=C=CCCCl + chloromethane (CCl) → CCCCl + C=C=CCl; broken C-C in C=C=CCCCl 79.1, C-Cl in chloromethane (CCl) 83.6; formed C-C in CCCCl 89.6, C-Cl in C=C=CCl 70.9; ΔH 162.7 - 160.5 = 2.2 kcal/mol